Computed enthalpies of homolysis (gas phase, 298.15 K, ±0.6 kcal/mol)

**CSC1CC(c2ccccc2)C(=O)O1**

bond	radicals formed	enthalpy of homolysis (kcal/mol)
C-S	[CH3] + O=C1OC([S])CC1c1ccccc1	76.3
C-S	C[S] + O=C1O[CH]CC1c1ccccc1	72.7
C-C	CSC1C[CH]C(=O)O1 + [c]1ccccc1	97.0
C-H	[CH2]SC1CC(c2ccccc2)C(=O)O1 + [H]	95.5
C-H	CS[C]1CC(c2ccccc2)C(=O)O1 + [H]	93.7
C-H	CSC1[CH]C(c2ccccc2)C(=O)O1 + [H]	99.3
C-H	CSC1C[C](c2ccccc2)C(=O)O1 + [H]	81.8
C-H	CSC1CC(c2[c]cccc2)C(=O)O1 + [H]	112.2
C-H	CSC1CC(c2c[c]ccc2)C(=O)O1 + [H]	112.8
C-H	CSC1CC(c2cc[c]cc2)C(=O)O1 + [H]	113.0

**N#CC1CC(C(=O)O)OC1=O**

bond	radicals formed	enthalpy of homolysis (kcal/mol)
C-C	[C]#N + O=C1[CH]CC(C(=O)O)O1	109.8
C-C	N#CC1C[CH]OC1=O + O=[C]O	87.6
C-O	N#CC1CC([C]=O)OC1=O + [OH]	110.5
C-H	N#C[C]1CC(C(=O)O)OC1=O + [H]	89.2
C-H	N#CC1[CH]C(C(=O)O)OC1=O + [H]	101.5
C-H	N#CC1C[C](C(=O)O)OC1=O + [H]	90.1
O-H	N#CC1CC(C([O])=O)OC1=O + [H]	112.4